Geometry (computed, gas phase, Å, at the energy minimum)

**CN(C)c1nc(C(=O)O)co1, C6H8N2O3**

Rotational constants (GHz): 2.788, 0.652, 0.534

19
C6H8N2O3
N 0.295 -1.173 -0.905
C 1.689 -1.475 -0.640
C -0.249 2.929 1.554
H 2.263 -0.554 -0.636
H -0.730 -2.909 -0.252
N 0.432 0.819 0.402
C -0.573 -2.310 -1.155
H -0.105 -2.934 -1.911
C -0.569 1.712 0.784
H -2.774 1.623 0.435
H 1.512 2.294 1.434
O -1.553 0.089 -0.315
H 1.821 -1.975 0.324
O 1.061 3.060 1.820
O -1.065 3.732 1.913
H -1.533 -1.971 -1.527
C -1.766 1.271 0.355
C -0.212 -0.102 -0.250
H 2.055 -2.125 -1.431

**NNc1ccnnc1S(=O)(=O)Nc1ccncc1C(F)F, C10H10F2N6O2S**

Rotational constants (GHz): 0.439, 0.218, 0.208

31
C10H10F2N6O2S
H 2.696 -1.716 -0.323
F -4.139 1.575 0.716
C -0.934 0.164 1.754
H 1.044 2.390 3.334
H -2.941 0.448 -0.407
H -1.930 -1.525 1.118
C 0.274 -0.974 -0.962
O 1.406 -1.791 1.201
N 3.819 -1.066 -1.966
N 2.643 -1.405 -1.282
N -0.882 -0.443 -1.325
S 0.150 -1.938 0.526
O -0.353 -3.229 0.213
H 4.402 -0.482 -1.379
C 1.483 -0.827 -1.680
C 0.196 1.994 2.792
H 2.216 0.103 -3.473
C -1.966 1.055 1.440
C 0.115 0.449 -3.158
N -0.776 2.861 2.506
H -2.617 3.084 1.618
C 0.164 0.648 2.454
C -3.168 0.638 0.639
H 4.324 -1.915 -2.178
N -1.014 -1.205 1.403
C -1.831 2.379 1.847
C 1.357 -0.070 -2.846
H -0.021 1.045 -4.050
N -0.992 0.285 -2.424
F -3.696 -0.519 1.160
H 0.967 -0.015 2.733